# Calculated bond strengths (gas phase, 298.15 K, some bonds left out, ±0.02 eV)

## OOC=CCc1ccccc1

| bond | radicals formed | bond dissociation enthalpy (eV) |
| --- | --- | --- |
| O-O | hydroxyl radical, [OH] + [O]C=CCc1ccccc1 | 0.775 |
| C-O | [O]O + [CH]=CCc1ccccc1 | 3.571 |
| C-C | [CH]=COO + benzyl radical, [CH2]c1ccccc1 | 3.929 |
| C-C | [CH2]C=COO + phenyl radical, [c]1ccccc1 | 3.781 |
| O-H | [O]OC=CCc1ccccc1 + hydrogen atom, [H] | 3.725 |
| C-H | OOC=[C]Cc1ccccc1 + hydrogen atom, [H] | 4.802 |
| C-H | OOC=C[CH]c1ccccc1 + hydrogen atom, [H] | 3.505 |
| C-H | OOC=CCc1[c]cccc1 + hydrogen atom, [H] | 4.887 |
| C-H | OOC=CCc1c[c]ccc1 + hydrogen atom, [H] | 4.879 |
| C-H | OOC=CCc1cc[c]cc1 + hydrogen atom, [H] | 4.896 |

## SC=CC1CC1

| bond | radicals formed | bond dissociation enthalpy (eV) |
| --- | --- | --- |
| C-S | sulfanyl radical, [SH] + [CH]=CC1CC1 | 3.742 |
| C-C | [CH]=CS + [CH]1CC1 | 4.788 |
| S-H | [S]C=CC1CC1 + hydrogen atom, [H] | 3.409 |
| C-H | S[C]=CC1CC1 + hydrogen atom, [H] | 4.541 |
| C-H | SC=[C]C1CC1 + hydrogen atom, [H] | 4.607 |
| C-H | SC=C[C]1CC1 + hydrogen atom, [H] | 3.988 |
| C-H | SC=CC1[CH]C1 + hydrogen atom, [H] | 4.691 |

## SC=Cc1ccc(Cl)cc1

| bond | radicals formed | bond dissociation enthalpy (eV) |
| --- | --- | --- |
| C-S | sulfanyl radical, [SH] + [CH]=Cc1ccc(Cl)cc1 | 3.751 |
| C-C | [CH]=CS + Clc1cc[c]cc1 | 5.077 |
| C-Cl | SC=Cc1cc[c]cc1 + chlorine atom, [Cl] | 4.218 |
| S-H | [S]C=Cc1ccc(Cl)cc1 + hydrogen atom, [H] | 3.345 |
| C-H | S[C]=Cc1ccc(Cl)cc1 + hydrogen atom, [H] | 4.506 |
| C-H | SC=[C]c1ccc(Cl)cc1 + hydrogen atom, [H] | 4.481 |
| C-H | SC=Cc1[c]cc(Cl)cc1 + hydrogen atom, [H] | 4.798 |
| C-H | SC=Cc1c[c]c(Cl)cc1 + hydrogen atom, [H] | 4.963 |

## SC=Cc1ccccc1

| bond | radicals formed | bond dissociation enthalpy (eV) |
| --- | --- | --- |
| C-S | sulfanyl radical, [SH] + [CH]=Cc1ccccc1 | 3.754 |
| C-C | [CH]=CS + phenyl radical, [c]1ccccc1 | 5.047 |
| S-H | [S]C=Cc1ccccc1 + hydrogen atom, [H] | 3.336 |
| C-H | S[C]=Cc1ccccc1 + hydrogen atom, [H] | 4.508 |
| C-H | SC=[C]c1ccccc1 + hydrogen atom, [H] | 4.481 |
| C-H | SC=Cc1[c]cccc1 + hydrogen atom, [H] | 4.793 |
| C-H | SC=Cc1c[c]ccc1 + hydrogen atom, [H] | 4.880 |
| C-H | SC=Cc1cc[c]cc1 + hydrogen atom, [H] | 4.904 |

## [N-]=[N+]=NC(=O)C=CBr

| bond | radicals formed | bond dissociation enthalpy (eV) |
| --- | --- | --- |
| C-N | [N]=[N+]=[N-] + O=[C]C=CBr | 3.391 |
| C-C | [N-]=[N+]=N[C]=O + [CH]=CBr | 4.342 |
| C-Br | [CH]=CC(=O)N=[N+]=[N-] + bromine atom, [Br] | 3.484 |
| C-H | [N-]=[N+]=NC(=O)[C]=CBr + hydrogen atom, [H] | 4.917 |
| C-H | [N-]=[N+]=NC(=O)C=[C]Br + hydrogen atom, [H] | 4.737 |

## [N-]=[N+]=NC(=O)C=CCN

| bond | radicals formed | bond dissociation enthalpy (eV) |
| --- | --- | --- |
| C-N | [N]=[N+]=[N-] + NCC=C[C]=O | 3.389 |
| C-C | [N-]=[N+]=N[C]=O + [CH]=CCN | 4.486 |
| C-C | [CH]=CC(=O)N=[N+]=[N-] + [CH2]N | 4.155 |
| C-N | [CH2]C=CC(=O)N=[N+]=[N-] + amino radical, [NH2] | 2.985 |
| C-H | [N-]=[N+]=NC(=O)[C]=CCN + hydrogen atom, [H] | 4.893 |
| C-H | [N-]=[N+]=NC(=O)C=[C]CN + hydrogen atom, [H] | 4.712 |
| C-H | [N-]=[N+]=NC(=O)C=C[CH]N + hydrogen atom, [H] | 3.131 |
| N-H | [N-]=[N+]=NC(=O)C=CC[NH] + hydrogen atom, [H] | 4.353 |

## [SiH3]C=CC1CC1

| bond | radicals formed | bond dissociation enthalpy (eV) |
| --- | --- | --- |
| C-Si | [SiH3] + [CH]=CC1CC1 | 4.206 |
| C-C | [CH]=C[SiH3] + [CH]1CC1 | 4.667 |
| Si-H | [SiH2]C=CC1CC1 + hydrogen atom, [H] | 3.876 |
| C-H | [SiH3][C]=CC1CC1 + hydrogen atom, [H] | 4.446 |
| C-H | [SiH3]C=[C]C1CC1 + hydrogen atom, [H] | 4.553 |
| C-H | [SiH3]C=C[C]1CC1 + hydrogen atom, [H] | 4.083 |
| C-H | [SiH3]C=CC1[CH]C1 + hydrogen atom, [H] | 4.675 |

## C=C(C)C=N

| bond | radicals formed | bond dissociation enthalpy (eV) |
| --- | --- | --- |
| C-C | C=[C]C=N + methyl radical, [CH3] | 4.228 |
| C-C | C=[C]C + [CH]=N | 4.401 |
| C-H | [CH]=C(C)C=N + hydrogen atom, [H] | 4.878 |
| C-H | [CH2]C(=C)C=N + hydrogen atom, [H] | 3.921 |
| C-H | C=C(C)[C]=N + hydrogen atom, [H] | 4.220 |
| N-H | C=C(C)C=[N] + hydrogen atom, [H] | 3.951 |